Bond dissociation enthalpy by substituent (computed, gas phase, 298.15 K, machine-learned potential, ±0.5 kcal/mol)

{"substituent": "phenyl", "molecule": "C#CCC#CCc1ccccc1", "product": "C#CCC#C[CH]c1ccccc1 + [H]", "bond_dissociation_enthalpy_kcal_per_mol": 78.7}
{"substituent": "ethynyl", "molecule": "C#CCC#CCC#C", "product": "C#C[CH]C#CCC#C + [H]", "bond_dissociation_enthalpy_kcal_per_mol": 80.6}
{"substituent": "dimethylamino", "molecule": "C#CCC#CCN(C)C", "product": "C#CCC#C[CH]N(C)C + [H]", "bond_dissociation_enthalpy_kcal_per_mol": 81.7}
{"substituent": "acetyl", "molecule": "C#CCC#CCC(C)=O", "product": "C#CCC#C[CH]C(C)=O + [H]", "bond_dissociation_enthalpy_kcal_per_mol": 83.4}
{"substituent": "methylthio", "molecule": "C#CCC#CCSC", "product": "C#CCC#C[CH]SC + [H]", "bond_dissociation_enthalpy_kcal_per_mol": 84.0}
{"substituent": "methoxy", "molecule": "C#CCC#CCOC", "product": "C#CCC#C[CH]OC + [H]", "bond_dissociation_enthalpy_kcal_per_mol": 84.0}
{"substituent": "nitro", "molecule": "C#CCC#CC[N+](=O)[O-]", "product": "C#CCC#C[CH][N+](=O)[O-] + [H]", "bond_dissociation_enthalpy_kcal_per_mol": 86.6}
{"substituent": "chloro", "molecule": "C#CCC#CCCl", "product": "C#CCC#C[CH]Cl + [H]", "bond_dissociation_enthalpy_kcal_per_mol": 87.2}
{"substituent": "fluoro", "molecule": "C#CCC#CCF", "product": "C#CCC#C[CH]F + [H]", "bond_dissociation_enthalpy_kcal_per_mol": 89.1}
{"substituent": "aminomethyl", "molecule": "C#CCC#CCCN", "product": "C#CCC#C[CH]CN + [H]", "bond_dissociation_enthalpy_kcal_per_mol": 89.5}
{"substituent": "benzyl", "molecule": "C#CCC#CCCc1ccccc1", "product": "C#CCC#C[CH]Cc1ccccc1 + [H]", "bond_dissociation_enthalpy_kcal_per_mol": 89.7}
{"substituent": "methylsulfonyl", "molecule": "C#CCC#CCS(C)(=O)=O", "product": "C#CCC#C[CH]S(C)(=O)=O + [H]", "bond_dissociation_enthalpy_kcal_per_mol": 91.1}
{"substituent": "H", "molecule": "C#CCC#CC", "product": "C#CCC#C[CH2] + [H]", "bond_dissociation_enthalpy_kcal_per_mol": 91.2}